# Dissociation curves (calculated, gas phase, molecules kept rigid in the shapes that they have in contact, zero with the same shapes far apart, ±0.1 kcal/mol)

## C=C[C@@H](Cl)C=O and ethylene oxide (C1CO1), C···O

| distance (Å) | interaction energy (kcal/mol) |
| --- | --- |
| 2.87 | -3.0 |
| 3.07 | -5.5 |
| 3.27 | -6.0 |
| 3.47 | -5.7 |
| 3.67 | -5.1 |
| 3.97 | -4.0 |
| 4.27 | -3.1 |
| 4.77 | -2.0 |
| 5.27 | -1.3 |
| 6.27 | -0.6 |
| 7.27 | -0.3 |
| 9.27 | -0.1 |

## N#C/C=C/CN and toluene (Cc1ccccc1), C···C

| distance (Å) | interaction energy (kcal/mol) |
| --- | --- |
| 3.07 | -2.9 |
| 3.27 | -5.3 |
| 3.47 | -5.8 |
| 3.67 | -5.5 |
| 3.87 | -4.9 |
| 4.17 | -3.8 |
| 4.47 | -2.8 |
| 4.97 | -1.7 |
| 5.47 | -1.1 |
| 6.47 | -0.4 |
| 7.47 | -0.2 |
| 9.47 | 0.0 |

## hydroxylamine (NO) and neopentane (CC(C)(C)C), H···C

| distance (Å) | interaction energy (kcal/mol) |
| --- | --- |
| 2.21 | -1.0 |
| 2.41 | -2.1 |
| 2.61 | -2.4 |
| 2.81 | -2.3 |
| 3.01 | -2.0 |
| 3.31 | -1.5 |
| 3.61 | -1.1 |
| 4.11 | -0.6 |
| 4.61 | -0.4 |
| 5.61 | -0.1 |
| 6.61 | -0.1 |
| 8.61 | 0.0 |

## chloride ([Cl-]) and thiophene (c1ccsc1), Cl···H

| distance (Å) | interaction energy (kcal/mol) |
| --- | --- |
| 1.90 | -6.4 |
| 2.10 | -9.5 |
| 2.30 | -10.2 |
| 2.50 | -9.8 |
| 2.70 | -8.9 |
| 3.00 | -7.4 |
| 3.30 | -6.0 |
| 3.80 | -4.2 |
| 4.30 | -3.0 |
| 5.30 | -1.6 |
| 6.30 | -0.9 |
| 8.30 | -0.4 |

## CCCCCBr and hydrogen sulfide (S), Br···S

| distance (Å) | interaction energy (kcal/mol) |
| --- | --- |
| 3.64 | -1.8 |
| 3.84 | -3.0 |
| 4.04 | -3.2 |
| 4.24 | -3.1 |
| 4.44 | -2.7 |
| 4.74 | -2.2 |
| 5.04 | -1.7 |
| 5.54 | -1.0 |
| 6.04 | -0.7 |
| 7.04 | -0.3 |
| 8.04 | -0.1 |
| 10.04 | 0.0 |

## SC/C=C/CCl and thiophene (c1ccsc1), Cl···S

| distance (Å) | interaction energy (kcal/mol) |
| --- | --- |
| 3.56 | -3.5 |
| 3.76 | -4.8 |
| 3.96 | -5.1 |
| 4.16 | -4.9 |
| 4.36 | -4.5 |
| 4.66 | -3.7 |
| 4.96 | -3.0 |
| 5.46 | -2.0 |
| 5.96 | -1.3 |
| 6.96 | -0.6 |
| 7.96 | -0.3 |
| 9.96 | -0.1 |